**Boat cut from diamond, C12H22, heated, 1.5 ps at each temperature, calculated**

temperature (K)  bonds left from before heating  pieces  outcome
300              100%                            1       holds its shape
700              100%                            1       holds its shape
1100             100%                            1       holds its shape
1600             100%                            1       bends but holds
2200             100%                            1       bends but holds

Relaxed (Å):
C (-2.78, 0.93, 0.92); C (-1.92, 0.01, 1.78); C (-1.92, 1.80, 0.01); C (-0.97, -0.82, 0.92); C (-0.97, 0.95, -0.83); C (-0.07, 0.06, 0.04); C (0.97, 0.86, 0.85); C (1.86, -0.03, 1.72); C (1.88, 1.72, -0.04); C (2.80, -0.90, 0.89); C (2.82, 0.88, -0.89); C (3.67, -0.04, -0.02); H (-3.44, 0.31, 0.29); H (-3.43, 1.55, 1.54); H (-1.35, 0.60, 2.50); H (-2.56, -0.66, 2.37); H (-1.35, 2.51, 0.61); H (-2.56, 2.40, -0.65); H (-1.57, -1.45, 0.26); H (-0.39, -1.50, 1.53); H (-1.57, 0.29, -1.47); H (-0.38, 1.57, -1.50); H (0.47, -0.61, -0.64); H (0.42, 1.53, 1.52); H (2.47, 0.62, 2.35); H (1.27, -0.64, 2.40); H (2.48, 2.36, 0.62); H (1.29, 2.40, -0.66); H (2.22, -1.60, 0.29); H (3.43, -1.50, 1.55); H (2.25, 0.29, -1.61); H (3.46, 1.54, -1.49); H (4.33, 0.57, 0.59); H (4.31, -0.67, -0.65)

**Chain link cut from copper, Cu46**

Root-mean-square spreads of the atoms along three axes (Å): as cut 5.7 × 4.7 × 0.8, relaxed 3.1 × 2.2 × 1.5

Energy released: 39.1 eV, error not measured

As cut (Å):
Cu -9.00 -1.79 -0.03
Cu -8.95 0.03 -1.81
Cu -8.99 1.76 -0.00
Cu -8.98 5.40 -0.01
Cu -7.19 -3.58 0.02
Cu -7.22 -0.00 0.00
Cu -7.17 3.63 0.02
Cu -7.20 5.43 -1.79
Cu -7.20 7.19 0.04
Cu -5.36 -5.40 0.03
Cu -5.40 -0.02 -1.79
Cu -5.38 1.80 0.00
Cu -5.38 5.41 0.02
Cu -5.38 7.23 -1.78
Cu -5.42 8.97 -0.02
Cu -3.61 -7.16 0.01
Cu -3.61 0.01 -0.02
Cu -3.60 7.17 0.00
Cu -1.80 -9.01 -0.00
Cu -1.78 -7.19 -1.83
Cu -1.80 0.00 -1.79
Cu -1.82 1.79 -0.02
Cu -1.78 9.00 -0.01
Cu -0.02 -7.18 -0.03
Cu 0.04 -0.05 0.01
Cu -0.04 7.19 0.00
Cu 0.03 8.98 -1.80
Cu 1.80 -8.98 -0.02
Cu 1.80 -7.16 -1.82
Cu 1.80 -5.40 0.00
Cu 1.78 -0.02 -1.77
Cu 1.82 1.79 -0.01
Cu 1.82 8.99 -0.01
Cu 3.57 -7.17 -0.05
Cu 3.62 -0.00 -0.02
Cu 3.60 7.18 0.00
Cu 5.39 -5.40 -0.07
Cu 5.37 -1.81 -0.02
Cu 5.37 0.00 -1.81
Cu 5.38 1.79 -0.01
Cu 5.36 5.39 -0.01
Cu 7.19 -3.58 -0.06
Cu 7.22 -1.79 -1.81
Cu 7.19 -0.04 -0.00
Cu 7.20 1.80 -1.80
Cu 7.17 3.61 0.02

Relaxed (Å):
Cu -5.64 -1.96 0.15
Cu -5.28 -0.34 -1.50
Cu -6.60 0.41 0.62
Cu -6.89 2.98 0.81
Cu -4.54 -2.65 -2.13
Cu -4.32 -0.07 1.09
Cu -5.17 2.01 2.13
Cu -5.19 1.99 -0.48
Cu -4.51 3.98 0.76
Cu -1.92 -2.79 -2.00
Cu -3.06 -0.79 -2.91
Cu -3.24 0.79 -1.08
Cu -3.06 2.05 1.04
Cu -3.29 3.30 -1.35
Cu -3.04 3.64 2.72
Cu -1.31 -2.35 0.58
Cu -3.32 -1.59 -0.45
Cu -0.72 2.17 1.80
Cu -0.04 -3.92 -0.82
Cu 0.41 -2.25 -2.60
Cu -2.16 1.67 -3.00
Cu -1.81 -0.03 0.95
Cu -1.90 4.15 0.57
Cu 0.48 -0.86 1.91
Cu -1.09 -0.48 -1.41
Cu -1.32 2.09 -0.67
Cu -0.93 4.03 -1.93
Cu 0.67 -3.35 1.54
Cu 0.88 -1.79 -0.28
Cu 1.42 -0.14 -2.12
Cu -0.57 -0.20 -3.69
Cu 0.19 1.90 -2.54
Cu 0.49 3.53 0.08
Cu 2.86 -2.41 1.04
Cu 0.38 0.71 0.14
Cu 1.87 1.99 1.54
Cu 3.00 -1.90 -1.42
Cu 2.59 -0.15 0.42
Cu 2.47 1.75 -3.33
Cu 2.15 1.91 -0.93
Cu 1.64 3.90 -2.12
Cu 4.77 -0.93 0.11
Cu 3.88 0.38 -1.77
Cu 4.23 1.64 0.35
Cu 4.06 2.94 -1.85
Cu 2.96 3.84 0.18

**Horse cut from table salt, Na28Cl28**

Root-mean-square spreads of the atoms along three axes (Å): as cut 7.0 × 3.2 × 1.9, relaxed 5.1 × 2.7 × 2.1

Energy released: 16.3 eV, ±2%

**House cut from germanium, Ge70H52, heated, 1.5 ps at each temperature**

| temperature (K) | bonds left from before heating | pieces | outcome |
| --- | --- | --- | --- |
| 300 | 100% | 1 | holds its shape |
| 700 | 100% | 1 | holds its shape |
| 1100 | 100% | 1 | holds its shape |
| 1600 | 100% | 1 | holds its shape |
| 2200 | 74% | 2 | loses a piece |

Pieces at the end of 2200 K: Ge70H51 and H